# Conformers of NC(=O)C[C@H]1CCCS1 (calculated, gas phase, atoms numbered as in the SMILES, hydrogens last, ±0.004 eV)

conformer: shape | ΔE (eV)
1: H10-N1-C2-O3 -8°; N1-C2-C4-C5 -68°; C2-C4-C5-C6 -46° | 0.000
2: H10-N1-C2-O3 -160°; N1-C2-C4-C5 -85°; C2-C4-C5-C6 -49° | 0.004
3: H10-N1-C2-O3 164°; N1-C2-C4-C5 91°; C2-C4-C5-C6 174° | 0.011
4: H10-N1-C2-O3 161°; N1-C2-C4-C5 85°; C2-C4-C5-C6 173° | 0.016
5: H10-N1-C2-O3 7°; N1-C2-C4-C5 -158°; C2-C4-C5-C6 67° | 0.024